Calculated conformers (isolated molecules, atoms numbered as in the SMILES, hydrogens last, from a machine-learned potential, ±0.004 eV)

C(=C/n1cnnn1)/N1CCc2cc3cccnc3cc2C1:

conformer	shape	ΔE (eV)
1	C1-C2-N3-C4 -86°; C2-C1-N8-C9 -26°	0.000
2	C1-C2-N3-C4 26°; C2-C1-N8-C9 64°	0.044
3	C1-C2-N3-C4 -14°; C2-C1-N8-C9 162°	0.057

O=S(=O)(CC(F)(F)F)NCF:

conformer	shape	ΔE (eV)
1	O1-S2-C4-C5 176°; S2-C4-C5-F6 -71°; O1-S2-N9-C10 38°; S2-N9-C10-F11 76°	0.000
2	O1-S2-C4-C5 68°; S2-C4-C5-F6 -180°; O1-S2-N9-C10 -172°; S2-N9-C10-F11 -80°	0.094
3	O1-S2-C4-C5 63°; S2-C4-C5-F6 55°; O1-S2-N9-C10 -172°; S2-N9-C10-F11 -79°	0.095
4	O1-S2-C4-C5 152°; S2-C4-C5-F6 53°; O1-S2-N9-C10 179°; S2-N9-C10-F11 -87°	0.132

CO[C@@H]1CCC[C@@H]2CC[C@@](N(C)C)(S(N)(=O)=O)[C@H](CCO)C[C@@H]21:

conformer	shape	ΔE (eV)
1	C1-O2-C3-C4 -166°; C9-C10-N11-C12 59°; C9-C10-S14-N15 80°; C10-S14-N15-H45 -126°; C10-C18-C19-C20 144°; O2 on C3 equatorial; C8 on C7 equatorial; C22 on C23 axial	0.000
2	C1-O2-C3-C4 -75°; C9-C10-N11-C12 57°; C9-C10-S14-N15 -159°; C10-S14-N15-H45 -122°; C10-C18-C19-C20 141°; O2 on C3 equatorial; C8 on C7 equatorial; C22 on C23 axial	0.045
3	C1-O2-C3-C4 -167°; C9-C10-N11-C12 -82°; C9-C10-S14-N15 -167°; C10-S14-N15-H45 -155°; C10-C18-C19-C20 127°; O2 on C3 equatorial; C8 on C7 equatorial; C22 on C23 axial	0.063
4	C1-O2-C3-C4 -163°; C9-C10-N11-C12 -80°; C9-C10-S14-N15 70°; C10-S14-N15-H45 -127°; C10-C18-C19-C20 126°; O2 on C3 equatorial; C8 on C7 equatorial; C22 on C23 axial	0.064
5	C1-O2-C3-C4 -75°; C9-C10-N11-C12 38°; C9-C10-S14-N15 59°; C10-S14-N15-H45 -114°; C10-C18-C19-C20 159°; O2 on C3 equatorial; C8 on C7 equatorial; C22 on C23 axial	0.137

CO[C@@H]1CCC[C@@H]2CC[C@](N(C)C)(S(N)(=O)=O)[C@H](CCO)C[C@@H]21:

conformer	shape	ΔE (eV)
1	C1-O2-C3-C4 -171°; C9-C10-N11-C12 -54°; C9-C10-S14-N15 154°; C10-S14-N15-H45 -83°; C10-C18-C19-C20 69°; O2 on C3 equatorial; C8 on C7 equatorial; C22 on C23 axial; hydrogen bond N15-H···O21 2.01 Å; hydrogen bond O21-H···N11 1.81 Å	0.000
2	C1-O2-C3-C4 -72°; C9-C10-N11-C12 -64°; C9-C10-S14-N15 163°; C10-S14-N15-H45 107°; C10-C18-C19-C20 153°; O2 on C3 equatorial; C8 on C7 equatorial; C22 on C23 axial; hydrogen bond O21-H···O2 2.04 Å	0.007
3	C1-O2-C3-C4 -72°; C9-C10-N11-C12 71°; C9-C10-S14-N15 154°; C10-S14-N15-H45 -82°; C10-C18-C19-C20 69°; O2 on C3 equatorial; C8 on C7 equatorial; C22 on C23 axial; hydrogen bond N15-H···O21 2.02 Å; hydrogen bond O21-H···N11 1.82 Å	0.007
4	C1-O2-C3-C4 -78°; C9-C10-N11-C12 171°; C9-C10-S14-N15 -73°; C10-S14-N15-H45 -114°; C10-C18-C19-C20 149°; O2 on C3 axial; C8 on C7 axial; C22 on C23 equatorial	0.097
5	C1-O2-C3-C4 -171°; C9-C10-N11-C12 -57°; C9-C10-S14-N15 -66°; C10-S14-N15-H45 121°; C10-C18-C19-C20 -88°; O2 on C3 equatorial; C8 on C7 equatorial; C22 on C23 axial	0.259

CO[C@@H]1CCC[C@@H]2CC[C@](N(C)C)(S(N)(=O)=O)[C@H](CCO)C[C@H]21:

conformer	shape	ΔE (eV)
1	C1-O2-C3-C4 -79°; C9-C10-N11-C12 -39°; C9-C10-S14-N15 86°; C10-S14-N15-H45 -133°; C10-C18-C19-C20 150°; O2 on C3 equatorial; C8 on C7 equatorial; C22 on C23 equatorial; hydrogen bond O21-H···O17 2.26 Å	0.000
2	C1-O2-C3-C4 -80°; C9-C10-N11-C12 -47°; C9-C10-S14-N15 -45°; C10-S14-N15-H45 127°; C10-C18-C19-C20 -179°; O2 on C3 equatorial; C8 on C7 equatorial; C22 on C23 equatorial	0.020
3	C1-O2-C3-C4 -79°; C9-C10-N11-C12 -49°; C9-C10-S14-N15 -45°; C10-S14-N15-H45 126°; C10-C18-C19-C20 178°; O2 on C3 equatorial; C8 on C7 equatorial; C22 on C23 equatorial	0.042
4	C1-O2-C3-C4 -81°; C9-C10-N11-C12 -44°; C9-C10-S14-N15 71°; C10-S14-N15-H45 107°; C10-C18-C19-C20 -177°; O2 on C3 equatorial; C8 on C7 equatorial; C22 on C23 equatorial	0.063
5	C1-O2-C3-C4 -84°; C9-C10-N11-C12 -52°; C9-C10-S14-N15 -49°; C10-S14-N15-H45 -112°; C10-C18-C19-C20 110°; O2 on C3 equatorial; C8 on C7 equatorial; C22 on C23 equatorial	0.108

C#CC[C@@H](c1nnn[nH]1)[C@@H]1CC[C@@](OCc2ccnnc2)(SC)C1:

conformer	shape	ΔE (eV)
1	C2-C3-C4-C5 65°; C3-C4-C5-N6 114°; C3-C4-C10-C11 174°; C12-C13-O14-C15 55°; C13-O14-C15-C16 166°	0.000
2	C2-C3-C4-C5 64°; C3-C4-C5-N6 115°; C3-C4-C10-C11 173°; C12-C13-O14-C15 58°; C13-O14-C15-C16 -92°	0.006
3	C2-C3-C4-C5 176°; C3-C4-C5-N6 38°; C3-C4-C10-C11 -59°; C12-C13-O14-C15 80°; C13-O14-C15-C16 -81°	0.011
4	C2-C3-C4-C5 69°; C3-C4-C5-N6 132°; C3-C4-C10-C11 61°; C12-C13-O14-C15 -179°; C13-O14-C15-C16 -105°	0.021